Deprotonation enthalpies, computed (isolated molecules, 298.15 K, machine-learned potential, ±1.7 kJ/mol):

**BCC(C)=O**

ion formed	atom	deprotonation enthalpy (kJ/mol)
B[CH-]C(C)=O	C	1425

**BCC(N)=O**

ion formed	atom	deprotonation enthalpy (kJ/mol)
B[CH-]C(N)=O	C	1414